Conformers (computed, isolated molecules, atoms numbered as in the SMILES, hydrogens last, ±0.4 kJ/mol):

CN(C)[C@@H]1C(=O)OC[C@@H]1C(=O)O

| conformer | shape | energy above the lowest (kJ/mol) |
| --- | --- | --- |
| 1 | C1-N2-C4-C5 -79°; C8-C9-C10-O11 49°; C9-C10-O12-H23 14°; hydrogen bond O12-H···N2 1.73 Å | 0.00 |
| 2 | C1-N2-C4-C5 -180°; C8-C9-C10-O11 53°; C9-C10-O12-H23 -2°; hydrogen bond O12-H···N2 1.73 Å | 1.69 |
| 3 | C1-N2-C4-C5 44°; C8-C9-C10-O11 -16°; C9-C10-O12-H23 177° | 2.26 |
| 4 | C1-N2-C4-C5 -59°; C8-C9-C10-O11 134°; C9-C10-O12-H23 -177° | 9.53 |

CN(C)[C@@H]1C(=O)OC[C@H]1Cc1ccccc1

| conformer | shape | energy above the lowest (kJ/mol) |
| --- | --- | --- |
| 1 | C1-N2-C4-C5 -76°; C8-C9-C10-C11 64°; C9-C10-C11-C12 86° | 0.00 |
| 2 | C1-N2-C4-C5 -79°; C8-C9-C10-C11 -64°; C9-C10-C11-C12 101° | 1.01 |
| 3 | C1-N2-C4-C5 -51°; C8-C9-C10-C11 -180°; C9-C10-C11-C12 71° | 5.56 |
| 4 | C1-N2-C4-C5 -175°; C8-C9-C10-C11 -67°; C9-C10-C11-C12 106° | 6.88 |
| 5 | C1-N2-C4-C5 52°; C8-C9-C10-C11 -173°; C9-C10-C11-C12 -105° | 7.95 |

CN(C)[C@@H]1C(=O)OC[C@@H]1P(C)C

| conformer | shape | energy above the lowest (kJ/mol) |
| --- | --- | --- |
| 1 | C1-N2-C4-C5 47°; C8-C9-P10-C11 73° | 0.00 |
| 2 | C1-N2-C4-C5 179°; C8-C9-P10-C11 55° | 7.24 |
| 3 | C1-N2-C4-C5 -87°; C8-C9-P10-C11 -45° | 11.09 |
| 4 | C1-N2-C4-C5 41°; C8-C9-P10-C11 -70° | 14.35 |
| 5 | C1-N2-C4-C5 -51°; C8-C9-P10-C11 166° | 14.54 |